Conformers (computed, isolated molecules, atoms numbered as in the SMILES, hydrogens last, machine-learned potential, ±0.4 kJ/mol)

COC(=O)[C@H]1CCC[C@H]2CCC[C@]2(S(C)(=O)=O)C1

conformer	shape	ΔE (kJ/mol)
1	C1-O2-C3-O4 2°; O2-C3-C5-C6 79°; C12-C13-S14-C15 -56°	0.0
2	C1-O2-C3-O4 -1°; O2-C3-C5-C6 157°; C12-C13-S14-C15 -54°	3.4
3	C1-O2-C3-O4 -1°; O2-C3-C5-C6 -58°; C12-C13-S14-C15 -55°	3.8
4	C1-O2-C3-O4 2°; O2-C3-C5-C6 69°; C12-C13-S14-C15 -72°	4.4

COC(=O)[C@H]1CCC[C@H]2CCC[C@@]2(S(C)(=O)=O)C1

conformer	shape	ΔE (kJ/mol)
1	C1-O2-C3-O4 -1°; O2-C3-C5-C6 2°; C12-C13-S14-C15 74°	0.0
2	C1-O2-C3-O4 -1°; O2-C3-C5-C6 29°; C12-C13-S14-C15 67°	2.0
3	C1-O2-C3-O4 1°; O2-C3-C5-C6 171°; C12-C13-S14-C15 66°	2.9
4	C1-O2-C3-O4 -1°; O2-C3-C5-C6 31°; C12-C13-S14-C15 71°	10.1

COC(=O)[C@H]1CCC[C@@H]2CCC[C@]2(S(C)(=O)=O)C1

conformer	shape	ΔE (kJ/mol)
1	C1-O2-C3-O4 2°; O2-C3-C5-C6 79°; C12-C13-S14-C15 -72°	0.0
2	C1-O2-C3-O4 -1°; O2-C3-C5-C6 158°; C12-C13-S14-C15 -71°	2.0
3	C1-O2-C3-O4 -2°; O2-C3-C5-C6 153°; C12-C13-S14-C15 171°	3.1
4	C1-O2-C3-O4 2°; O2-C3-C5-C6 78°; C12-C13-S14-C15 -62°	6.7
5	C1-O2-C3-O4 1°; O2-C3-C5-C6 -60°; C12-C13-S14-C15 51°	7.8

COC(=O)[C@H]1CCC[C@@H]2CCC[C@@]2(S(C)(=O)=O)C1

conformer	shape	ΔE (kJ/mol)
1	C1-O2-C3-O4 2°; O2-C3-C5-C6 75°; C12-C13-S14-C15 66°	0.0
2	C1-O2-C3-O4 -1°; O2-C3-C5-C6 156°; C12-C13-S14-C15 71°	0.3
3	C1-O2-C3-O4 0°; O2-C3-C5-C6 -38°; C12-C13-S14-C15 72°	3.0
4	C1-O2-C3-O4 1°; O2-C3-C5-C6 83°; C12-C13-S14-C15 -54°	5.8

COC(=O)[C@H]1CCC[C@H]2CCOC[C@H]21

conformer	shape	ΔE (kJ/mol)
1	C1-O2-C3-O4 -9°; O2-C3-C5-C6 144°; C3 on C5 axial; C10 on C9 axial; C13 on C14 equatorial; C8 on C9 equatorial; C5 on C14 axial	0.0
2	C1-O2-C3-O4 6°; O2-C3-C5-C6 -42°; C3 on C5 axial; C10 on C9 axial; C13 on C14 equatorial; C8 on C9 equatorial; C5 on C14 axial	10.6
3	C1-O2-C3-O4 -1°; O2-C3-C5-C6 167°	18.2
4	C1-O2-C3-O4 0°; O2-C3-C5-C6 46°	20.3

COC(=O)[C@H]1CCC[C@H]2CCOC[C@@H]21

conformer	shape	ΔE (kJ/mol)
1	C1-O2-C3-O4 -1°; O2-C3-C5-C6 132°; C3 on C5 equatorial; C10 on C9 equatorial; C13 on C14 equatorial; C8 on C9 equatorial; C5 on C14 equatorial	0.0
2	C1-O2-C3-O4 0°; O2-C3-C5-C6 -64°; C3 on C5 equatorial; C10 on C9 equatorial; C13 on C14 equatorial; C8 on C9 equatorial; C5 on C14 equatorial	1.4
3	C1-O2-C3-O4 0°; O2-C3-C5-C6 106°	22.9
4	C1-O2-C3-O4 1°; O2-C3-C5-C6 85°	23.1